Enthalpies of isomers, computed (gas phase, 298.15 K):

C13H20N2O4S (±1.3 kJ/mol)

isomer: ΔH relative to the lowest isomer listed (kJ/mol)
- NS(=O)(=O)c1ccc(N[C@@H]2CCC[C@H]3COCC[C@H]32)o1: 8
- NS(=O)(=O)c1ccc(N[C@@H]2CCC[C@@H]3COCC[C@@H]32)o1: 26
- NS(=O)(=O)c1ccc(N[C@@H]2CCC[C@@H]3COCC[C@H]32)o1: 0
- NS(=O)(=O)c1ccc(N[C@@H]2CCC[C@H]3COCC[C@@H]32)o1: 2

C14H28N4O3 (±4 kJ/mol)

- N[C@@]1(O)[C@H](CNCCO)[C@@H]1NC(=O)NC1CCCCCC1: 0
- CN(C)[C@@H]1NCC[C@@H]1NC(=O)CO[C@H]1CC[C@@H](NO)CC1: 131

C13H26FNO3 (±1.2 kJ/mol)

- CCO[C@@]1(C(C)(C)C)[C@H](F)C[C@@H](O)CO[C@@H]1NC: 20
- CCO[C@@]1(C(C)(C)C)[C@H](F)C[C@@H](O)CO[C@H]1NC: 0
- CCO[C@@]1(C(C)(C)C)[C@@H](F)C[C@@H](O)CO[C@@H]1NC: 11
- CCO[C@@]1(C(C)(C)C)[C@H](F)C[C@H](O)CO[C@H]1NC: 4

C11H10N4O4S (±4 kJ/mol)

- COC(=O)c1sc(CNc2ccnnc2)nc1C(=O)O: 11
- NS(=O)(=O)c1cccc(OC(=O)/C=C/c2nc[nH]n2)c1: 0
- Nc1cc(S(=O)(=O)Nc2cccnc2)ccc1[N+](=O)[O-]: 219
- O=C(Oc1cccc2nnsc12)[C@@]1([N+](=O)[O-])CCNC1: 275
- C=C[C@@H](C(=O)OC)C(=O)N(C#C[C@H]1CS1)c1nnno1: 452
- CC(=O)c1c(C(N)=O)c(S(C)(=O)=O)nc2cnncc12: 46

C12H15NO (±1 kJ/mol)

- c1ccc(O[C@@H]2N[C@@H]2C2CCC2)cc1: 5
- c1ccc(O[C@@H]2N[C@H]2C2CCC2)cc1: 0

C9H10O (±0.8 kJ/mol)

- C=C(/C=C\C#CC)C(C)=O: 0
- C=C(/C=C/C#CC)C(C)=O: 0

C7H15ClN2 (±1.9 kJ/mol)

- NC[C@@H]1CCN[C@@H](Cl)CC1: 5
- C[C@@H](N)N1CCC[C@@H](Cl)C1: 0
- CC(C)N1CCN(Cl)CC1: 134
- CN[C@@H](N)[C@@H]1CCC[C@@H]1Cl: 9
- CN(C)[C@@H]1CCC[C@@H](Cl)N1: 16
- CN(C)CN(C)/C=C/CCl: 125
- CN(C)C1CCN(Cl)CC1: 148
- CN(C)N1CCC(Cl)CC1: 121

C8H13NO3 (±0.9 kJ/mol)

- C=C[C@@H](OC/C=C\CO)C(N)=O: 5
- C=C[C@@H](OC/C=C/CO)C(N)=O: 0